Conformers (computed, isolated molecules, atoms numbered as in the SMILES, hydrogens last, machine-learned potential, ±0.1 kcal/mol)

CO/C(=C(\C)c1ccccc1NO)c1ccccc1

conformer: shape | ΔE (kcal/mol)
1: C1-O2-C3-C4 122°; C3-C4-C6-C7 115°; C10-C11-N12-O13 -21°; C11-N12-O13-H31 121°; O2-C3-C14-C15 142° | 0.00
2: C1-O2-C3-C4 126°; C3-C4-C6-C7 -69°; C10-C11-N12-O13 29°; C11-N12-O13-H31 -123°; O2-C3-C14-C15 -42° | 0.28
3: C1-O2-C3-C4 74°; C3-C4-C6-C7 71°; C10-C11-N12-O13 -25°; C11-N12-O13-H31 124°; O2-C3-C14-C15 -152° | 2.79

CO/C(=C(/c1cc(C(N)=O)ccn1)[N+](=O)[O-])c1ncn[nH]1

1: C1-O2-C3-C4 -118°; C3-C4-C5-C6 164°; C6-C7-C8-N9 -18°; C7-C8-N9-H26 -175°; C3-C4-N14-O15 84°; hydrogen bond N21-H···N13 1.82 Å | 0.00
2: C1-O2-C3-C4 119°; C3-C4-C5-C6 -168°; C6-C7-C8-N9 -20°; C7-C8-N9-H26 -175°; C3-C4-N14-O15 -87°; hydrogen bond N21-H···N13 1.82 Å | 0.05
3: C1-O2-C3-C4 126°; C3-C4-C5-C6 -156°; C6-C7-C8-N9 18°; C7-C8-N9-H26 15°; C3-C4-N14-O15 96°; hydrogen bond N21-H···N13 1.84 Å | 0.05
4: C1-O2-C3-C4 -113°; C3-C4-C5-C6 176°; C6-C7-C8-N9 -159°; C7-C8-N9-H26 21°; C3-C4-N14-O15 -98°; hydrogen bond N21-H···N13 1.81 Å | 1.41
5: C1-O2-C3-C4 103°; C3-C4-C5-C6 -31°; C6-C7-C8-N9 24°; C7-C8-N9-H26 19°; C3-C4-N14-O15 112° | 2.62

CO/C(=C(\c1cc(C(N)=O)ccn1)[N+](=O)[O-])c1ncn[nH]1

1: C1-O2-C3-C4 137°; C3-C4-C5-C6 30°; C6-C7-C8-N9 -15°; C7-C8-N9-H26 -15°; C3-C4-N14-O15 -113°; hydrogen bond N21-H···O16 1.98 Å | 0.00
2: C1-O2-C3-C4 104°; C3-C4-C5-C6 148°; C6-C7-C8-N9 21°; C7-C8-N9-H26 174°; C3-C4-N14-O15 114° | 1.74
3: C1-O2-C3-C4 109°; C3-C4-C5-C6 142°; C6-C7-C8-N9 159°; C7-C8-N9-H26 -172°; C3-C4-N14-O15 124° | 2.94

CO/C(=C\C(C)(C)[C@@H](Cl)B(O)O)n1cccc1

1: C1-O2-C3-C4 -122°; C3-C4-C5-C6 -141°; C4-C5-C8-Cl9 -75°; C5-C8-B10-O11 -104°; C8-B10-O11-H29 -5° | 0.00
2: C1-O2-C3-C4 -145°; C3-C4-C5-C6 -163°; C4-C5-C8-Cl9 179°; C5-C8-B10-O11 92°; C8-B10-O11-H29 -3° | 2.41
3: C1-O2-C3-C4 -125°; C3-C4-C5-C6 53°; C4-C5-C8-Cl9 -172°; C5-C8-B10-O11 136°; C8-B10-O11-H29 177° | 4.30
4: C1-O2-C3-C4 122°; C3-C4-C5-C6 -165°; C4-C5-C8-Cl9 172°; C5-C8-B10-O11 110°; C8-B10-O11-H29 -179° | 4.89